Calculated conformers (gas phase, atoms numbered as in the SMILES, hydrogens last, machine-learned potential, ±0.4 kJ/mol):

OC[C@H]1CCCO[C@H]2OCC[C@@H]12:

conformer	shape	relative energy (kJ/mol)
1	H13-O1-C2-C3 -9°; O1-C2-C3-C4 -74°; hydrogen bond O1-H···O7 1.83 Å	0.0
2	H13-O1-C2-C3 -179°; O1-C2-C3-C4 -179°	4.7
3	H13-O1-C2-C3 -68°; O1-C2-C3-C4 -178°	5.5
4	H13-O1-C2-C3 64°; O1-C2-C3-C4 62°	7.7
5	H13-O1-C2-C3 66°; O1-C2-C3-C4 -58°	9.0

OC[C@H]1CCCO[C@@H]2OCC[C@H]12:

conformer	shape	relative energy (kJ/mol)
1	H13-O1-C2-C3 65°; O1-C2-C3-C4 62°	0.0
2	H13-O1-C2-C3 -178°; O1-C2-C3-C4 180°	1.7
3	H13-O1-C2-C3 -73°; O1-C2-C3-C4 -57°	3.3
4	H13-O1-C2-C3 174°; O1-C2-C3-C4 -72°	14.1
5	H13-O1-C2-C3 -71°; O1-C2-C3-C4 -69°	15.0

OC[C@H]1CCCO[C@@H]2OCC[C@@H]12:

conformer	shape	relative energy (kJ/mol)
1	H13-O1-C2-C3 177°; O1-C2-C3-C4 -68°	0.0
2	H13-O1-C2-C3 77°; O1-C2-C3-C4 -71°	3.1
3	H13-O1-C2-C3 -179°; O1-C2-C3-C4 157°	3.1
4	H13-O1-C2-C3 178°; O1-C2-C3-C4 53°	3.7
5	H13-O1-C2-C3 -64°; O1-C2-C3-C4 160°	4.0

OC[C@H]1CCCS1:

conformer	shape	relative energy (kJ/mol)
1	H8-O1-C2-C3 -53°; O1-C2-C3-C4 -61°	0.0
2	H8-O1-C2-C3 66°; O1-C2-C3-C4 -178°	5.1
3	H8-O1-C2-C3 177°; O1-C2-C3-C4 65°	9.0
4	H8-O1-C2-C3 170°; O1-C2-C3-C4 176°	12.2

OC[C@H]1CCCS[C@H]1CSc1cccc2ccc3ccccc3c12:

conformer	shape	relative energy (kJ/mol)
1	H25-O1-C2-C3 -45°; O1-C2-C3-C4 164°; S7-C8-C9-S10 -179°; C8-C9-S10-C11 56°; C9-S10-C11-C12 67°; C2 on C3 axial; C9 on C8 equatorial	0.0
2	H25-O1-C2-C3 -46°; O1-C2-C3-C4 -61°; S7-C8-C9-S10 -177°; C8-C9-S10-C11 172°; C9-S10-C11-C12 116°; C2 on C3 axial; C9 on C8 equatorial	8.7
3	H25-O1-C2-C3 72°; O1-C2-C3-C4 62°; S7-C8-C9-S10 -150°; C8-C9-S10-C11 63°; C9-S10-C11-C12 62°; C2 on C3 equatorial; C9 on C8 axial	13.9
4	H25-O1-C2-C3 -45°; O1-C2-C3-C4 -61°; S7-C8-C9-S10 -67°; C8-C9-S10-C11 -122°; C9-S10-C11-C12 125°; C2 on C3 axial; C9 on C8 equatorial	14.3
5	H25-O1-C2-C3 -27°; O1-C2-C3-C4 -61°; S7-C8-C9-S10 -175°; C8-C9-S10-C11 44°; C9-S10-C11-C12 -124°	17.5

OC[C@H]1CCCS[C@H]2CCCC[C@@H]12:

conformer	shape	relative energy (kJ/mol)
1	H14-O1-C2-C3 177°; O1-C2-C3-C4 52°; S7 on C8 axial; C3 on C13 equatorial	0.0
2	H14-O1-C2-C3 -66°; O1-C2-C3-C4 174°; S7 on C8 axial; C3 on C13 equatorial	1.4
3	H14-O1-C2-C3 -71°; O1-C2-C3-C4 56°; S7 on C8 axial; C3 on C13 equatorial	3.1
4	H14-O1-C2-C3 66°; O1-C2-C3-C4 57°; S7 on C8 axial; C3 on C13 equatorial	3.3
5	H14-O1-C2-C3 180°; O1-C2-C3-C4 59°; S7 on C8 axial; C3 on C13 equatorial	4.0